Calculated electron affinities of radicals (isolated molecules, 298.15 K, ±0.5 kcal/mol):

| radical | anion | electron affinity (kcal/mol) |
| --- | --- | --- |
| CCC(C)[CH]C(C)=O | CCC(C)[CH-]C(C)=O | 41.2 |
| [CH2]C(=O)CC(C)CC | [CH2-]C(=O)CC(C)CC | 43.8 |